Calculated reaction energies (gas phase, 298.15 K, ±3 kJ/mol)

reaction: heat of reaction (kJ/mol)
COC(=O)N1CCN(c2ccccc2)CC1 + nitric acid, O[N+](=O)[O-] ⇌ COC(=O)N1CCN(c2cccc([N+](=O)[O-])c2)CC1 + water, O: -130
COC(=O)N1CCN(c2ccccc2)CC1 + chlorine, ClCl ⇌ COC(=O)N1CCN(c2ccc(Cl)cc2)CC1 + hydrogen chloride, Cl: -122
COC(=O)N1CCNCC1 + chlorine, ClCl ⇌ COC(=O)N1CCNCC1Cl + hydrogen chloride, Cl: -140
COC(=O)N1CCNCC1 + water, O ⇌ methanol, CO + O=C(O)N1CCNCC1: 17
CON1CCN(Br)CC1 + chlorine, ClCl ⇌ CON1CCN(Br)CC1Cl + hydrogen chloride, Cl: -127
CON1CCN(Br)CC1 + chlorine, ClCl ⇌ CON1CCN(Br)C(Cl)C1 + hydrogen chloride, Cl: -121